Computed bond strengths (gas phase, 298.15 K, ±0.5 kcal/mol)

CO[SiH2]c1ccc(C#N)cc1:

bond: radicals formed | bond dissociation enthalpy (kcal/mol)
C-O: [CH3] + N#Cc1ccc([SiH2][O])cc1 | 94.6
O-Si: C[O] + N#Cc1ccc([SiH2])cc1 | 113.1
C-Si: CO[SiH2] + N#Cc1cc[c]cc1 | 101.8
C-C: CO[SiH2]c1cc[c]cc1 + [C]#N | 133.0
C-H: [CH2]O[SiH2]c1ccc(C#N)cc1 + [H] | 97.1
Si-H: CO[SiH]c1ccc(C#N)cc1 + [H] | 92.2
C-H: CO[SiH2]c1[c]cc(C#N)cc1 + [H] | 112.0
C-H: CO[SiH2]c1c[c]c(C#N)cc1 + [H] | 114.2

CN1COCC(N)C1:

C-N: [CH3] + NC1C[N]COC1 | 81.5
C-N: CN1C[CH]COC1 + [NH2] | 87.8
C-H: [CH2]N1COCC(N)C1 + [H] | 92.9
C-H: CN1[CH]OCC(N)C1 + [H] | 92.5
C-H: CN1CO[CH]C(N)C1 + [H] | 96.9
C-H: CN1COC[C](N)C1 + [H] | 94.7
N-H: CN1COCC([NH])C1 + [H] | 100.9
C-H: CN1[CH]C(N)COC1 + [H] | 92.4

BrCNc1cccc(Cc2ccccc2)c1:

C-Br: [Br] + [CH2]Nc1cccc(Cc2ccccc2)c1 | 65.7
C-N: [CH2]Br + [NH]c1cccc(Cc2ccccc2)c1 | 76.6
C-N: [NH]CBr + [c]1cccc(Cc2ccccc2)c1 | 104.1
C-C: BrCNc1c[c]ccc1 + [CH2]c1ccccc1 | 91.3
C-C: [CH2]c1cccc(NCBr)c1 + [c]1ccccc1 | 91.0
C-H: Br[CH]Nc1cccc(Cc2ccccc2)c1 + [H] | 96.3
N-H: BrC[N]c1cccc(Cc2ccccc2)c1 + [H] | 91.5
C-H: BrCNc1[c]ccc(Cc2ccccc2)c1 + [H] | 113.6
C-H: BrCNc1c[c]cc(Cc2ccccc2)c1 + [H] | 112.6
C-H: BrCNc1cc[c]c(Cc2ccccc2)c1 + [H] | 113.6
C-H: BrCNc1cccc([CH]c2ccccc2)c1 + [H] | 82.4
C-H: BrCNc1cccc(Cc2[c]cccc2)c1 + [H] | 112.5
C-H: BrCNc1cccc(Cc2c[c]ccc2)c1 + [H] | 112.5
C-H: BrCNc1cccc(Cc2cc[c]cc2)c1 + [H] | 112.8
C-H: BrCNc1[c]c(Cc2ccccc2)ccc1 + [H] | 112.5

C=C(C)C=CO:

C-C: C=[C]C=CO + [CH3] | 90.2
C-C: C=[C]C + [CH]=CO | 114.5
C-O: [CH]=CC(=C)C + [OH] | 109.3
C-H: [CH]=C(C)C=CO + [H] | 109.6
C-H: [CH2]C(=C)C=CO + [H] | 90.0
C-H: C=C(C)[C]=CO + [H] | 105.9
C-H: C=C(C)C=[C]O + [H] | 109.3
O-H: C=C(C)C=C[O] + [H] | 77.2

Fc1cccc(C(F)(F)F)c1:

C-F: [F] + FC(F)(F)c1c[c]ccc1 | 126.3
C-C: Fc1c[c]ccc1 + F[C](F)F | 109.9
C-F: F[C](F)c1cccc(F)c1 + [F] | 118.8
C-H: Fc1[c]ccc(C(F)(F)F)c1 + [H] | 115.7
C-H: Fc1c[c]cc(C(F)(F)F)c1 + [H] | 113.7
C-H: Fc1cc[c]c(C(F)(F)F)c1 + [H] | 115.1
C-H: Fc1[c]c(C(F)(F)F)ccc1 + [H] | 116.9